## Electron affinities of radicals (calculated, gas phase, 298.15 K, ±0.02 eV)

radical: anion, electron affinity (eV)
C=C[C](CC(C=C)CCO)C(N)=O: C=C[C-](CC(C=C)CCO)C(N)=O, 2.086
C=CC(CC[O])CC(C=C)C1CO1: C=CC(CC[O-])CC(C=C)C1CO1, 2.095
C=CC(CC[O])CC(C=C)OC: C=CC(CC[O-])CC(C=C)OC, 2.113
C=CC(CCO)CC(C=C)C([NH])=O: C=CC(CCO)CC(C=C)C([NH-])=O, 3.439